# Enthalpies of isomers, computed (gas phase, 298.15 K)

## C8H14ClNO2 (±0.2 kcal/mol)

| isomer | relative enthalpy (kcal/mol) |
| --- | --- |
| CC[C@H]1CC[C@H](Cl)[C@@H]([N+](=O)[O-])C1 | 0.0 |
| CC[C@H]1CC[C@@H](Cl)[C@@H]([N+](=O)[O-])C1 | 0.8 |
| CC[C@H]1CC[C@@H](Cl)[C@H]([N+](=O)[O-])C1 | 1.5 |
| CC[C@H]1CC[C@H](Cl)[C@H]([N+](=O)[O-])C1 | 2.6 |

## C14H13NOS (±0.7 kcal/mol)

| isomer | relative enthalpy (kcal/mol) |
| --- | --- |
| CC(=O)Nc1ccc(S)c(-c2ccccc2)c1 | 0.0 |
| O=C(Cc1ccccc1)Nc1cccc(S)c1 | 1.5 |
| C[C@H](c1ccccc1)c1cnc2c(c1)OCS2 | 24.5 |
| C(=N\[C@H]1CCc2ccsc2O1)/c1ccccc1 | 31.3 |